# Electron affinities of radicals (calculated, isolated molecules, 298.15 K, ±2 kJ/mol)

radical	anion	electron affinity (kJ/mol)
C[C](C=O)c1cccs1	C[C-](C=O)c1cccs1	187
O=C([C]1CO1)c1ccc([N+](=O)[O-])cc1	O=C(c1ccc([N+](=O)[O-])cc1)[C-]1CO1	220
[CH2]S(=O)(=O)C(O)(C#N)C[N+](=O)[O-]	[CH2-]S(=O)(=O)C(O)(C#N)C[N+](=O)[O-]	339